Bond dissociation enthalpies, computed (gas phase, 298.15 K, some bonds left out, machine-learned potential, ±0.02 eV):

**N#CC1CCC(C(F)(F)F)C1**

bond,radicals formed,bond dissociation enthalpy (eV)
C-F,N#CC1CCC([C](F)F)C1 + [F],5.547
C-C,[C]#N + FC(F)(F)C1C[CH]CC1,5.091
C-H,N#CC1[CH]C(C(F)(F)F)CC1 + [H],4.314
C-H,N#CC1[CH]CC(C(F)(F)F)C1 + [H],4.297
C-H,N#CC1CC[C](C(F)(F)F)C1 + [H],4.283
C-H,N#CC1C[CH]C(C(F)(F)F)C1 + [H],4.255
C-C,N#CC1C[CH]CC1 + F[C](F)F,4.250
C-H,N#C[C]1CCC(C(F)(F)F)C1 + [H],3.867

**NCN1CCOC(C(=O)O)C1**

bond,radicals formed,bond dissociation enthalpy (eV)
O-H,NCN1CCOC(C([O])=O)C1 + [H],4.806
C-O,NCN1CCOC([C]=O)C1 + [OH],4.754
N-H,[NH]CN1CCOC(C(=O)O)C1 + [H],4.407
C-H,NCN1C[CH]OC(C(=O)O)C1 + [H],4.283
C-H,NCN1[CH]COC(C(=O)O)C1 + [H],4.157
C-H,NCN1[CH]C(C(=O)O)OCC1 + [H],4.036
C-H,N[CH]N1CCOC(C(=O)O)C1 + [H],4.010
C-C,NCN1C[CH]OCC1 + O=[C]O,3.872
C-N,[NH2] + [CH2]N1CCOC(C(=O)O)C1,3.540
C-N,[CH2]N + O=C(O)C1C[N]CCO1,3.380

**CN(C)C1CC(CN)CO1**

bond,radicals formed,bond dissociation enthalpy (eV)
N-H,CN(C)C1CC(C[NH])CO1 + [H],4.311
C-H,CN(C)C1[CH]C(CN)CO1 + [H],4.263
C-H,CN(C)C1C[C](CN)CO1 + [H],4.196
C-H,[CH2]N(C)C1CC(CN)CO1 + [H],4.065
C-H,CN(C)C1CC(CN)[CH]O1 + [H],4.051
C-H,CN(C)[C]1CC(CN)CO1 + [H],4.018
C-H,CN(C)C1CC([CH]N)CO1 + [H],3.930
C-N,[CH2]C1COC(N(C)C)C1 + [NH2],3.693
C-C,CN(C)C1C[CH]CO1 + [CH2]N,3.489
C-N,[CH3] + C[N]C1CC(CN)CO1,3.479
C-N,C[N]C + NCC1C[CH]OC1,3.443

**CN(C)c1ccc2nc(F)[nH]c2c1**

bond,radicals formed,bond dissociation enthalpy (eV)
C-F,CN(C)c1ccc2n[c][nH]c2c1 + [F],5.618
C-H,CN(C)c1c[c]c2nc(F)[nH]c2c1 + [H],4.956
C-H,CN(C)c1[c]c2[nH]c(F)nc2cc1 + [H],4.885
C-H,CN(C)c1[c]cc2nc(F)[nH]c2c1 + [H],4.829
C-N,C[N]C + Fc1nc2cc[c]cc2[nH]1,4.061
C-H,[CH2]N(C)c1ccc2nc(F)[nH]c2c1 + [H],3.892
N-H,CN(C)c1ccc2c(c1)[N]C(F)=N2 + [H],3.644
C-N,[CH3] + C[N]c1ccc2nc(F)[nH]c2c1,2.940

**CSc1cc(-c2ccccc2)[nH]n1**

bond,radicals formed,bond dissociation enthalpy (eV)
C-C,CSc1c[c][nH]n1 + [c]1ccccc1,5.445
C-H,CSc1[c]c(-c2ccccc2)[nH]n1 + [H],5.246
C-H,CSc1cc(-c2cc[c]cc2)[nH]n1 + [H],4.905
C-H,CSc1cc(-c2c[c]ccc2)[nH]n1 + [H],4.893
C-H,CSc1cc(-c2[c]cccc2)[nH]n1 + [H],4.851
C-H,[CH2]Sc1cc(-c2ccccc2)[nH]n1 + [H],4.112
N-H,CSC1=N[N]C(c2ccccc2)=C1 + [H],4.049
C-S,C[S] + [c]1cc(-c2ccccc2)[nH]n1,3.970
C-S,[CH3] + [S]c1cc(-c2ccccc2)[nH]n1,2.961

**CC(C)C(CNc1nnon1)=NO**

bond,radicals formed,bond dissociation enthalpy (eV)
C-N,CC(C)C(C[NH])=NO + [c]1nnon1,5.050
C-H,[CH2]C(C)C(CNc1nnon1)=NO + [H],4.426
C-C,C[CH]C + ON=[C]CNc1nnon1,4.194
C-C,CC(C)[C]=NO + [CH2]Nc1nnon1,3.877
O-H,CC(C)C(CNc1nnon1)=N[O] + [H],3.666
C-H,CC(C)C([CH]Nc1nnon1)=NO + [H],3.466
C-C,[CH3] + C[CH]C(CNc1nnon1)=NO,3.272
N-O,CC(C)C(=[N])CNc1nnon1 + [OH],2.741